**Isomers, calculated (gas phase, 298.15 K, ±0.4 kcal/mol)**

C7H9FO:

isomer: relative enthalpy (kcal/mol)
O=C[C@H](F)/C=C/C1CC1: 4.5
C=C/C=C/O[C@H](F)C=C: 4.3
FC1=CCC[C@H]1[C@H]1CO1: 1.4
CC#CCC(=O)CCF: 0.0

C6H6N2O4:

CC(=O)Cc1cc([N+](=O)[O-])on1: 126.3
CC(=O)Oc1cc(C(N)=O)on1: 40.6
CC(=O)Nc1cc(C(=O)O)on1: 34.0
COC(=O)c1nc(C(N)=O)co1: 17.8
CC(=O)Oc1cc(C(=O)O)[nH]n1: 15.7
NC(=O)N(C(=O)O)c1ccco1: 3.4
CC(=O)Oc1c[nH]c(C(=O)O)n1: 1.7
O=C(O)NC(=O)Nc1ccco1: 0.0

C11H14BrClN6O4S:

CO/C(=N/O)[C@]1(Br)C[C@H](NN)C[C@@H](C(=O)c2nnsn2)[C@H]1C(=O)Cl: 6.9
CO/C(=N/O)[C@]1(Br)C[C@@H](NN)C[C@@H](C(=O)c2nnsn2)[C@H]1C(=O)Cl: 2.8
CO/C(=N\O)[C@]1(Br)C[C@H](NN)C[C@H](C(=O)c2nnsn2)[C@H]1C(=O)Cl: 1.9
CO/C(=N\O)[C@]1(Br)C[C@H](NN)C[C@H](C(=O)c2nnsn2)[C@@H]1C(=O)Cl: 0.0